Geometry and vibrations, computed (gas phase, Å, at the energy minimum):

**N#Cc1ccc(-c2ccc(C(F)F)o2)cc1, C12H7F2NO**

Harmonic vibrations (cm^-1): 24, 44, 64, 70, 109, 138, 167, 209, 281, 293, 396, 403, 421, 449, 466, 552, 553, 558, 595, 653, 663, 708, 739, 784, 805, 808, 847, 861, 874, 940, 977, 989, 993, 1038, 1042, 1085, 1096, 1122, 1134, 1200, 1224, 1235, 1294, 1312, 1318, 1339, 1371, 1386, 1420, 1449, 1533, 1595, 1615, 1652, 1664, 2280, 3111, 3196, 3206, 3213, 3221, 3261, 3273
Zero-point energy: 426.6 kJ/mol
Entropy at 298.15 K (vibrations below 60 cm^-1 counted as 60): 484.9 J/(mol K)
Rotational constants (GHz): 1.527, 0.220, 0.199

23
N#Cc1ccc(-c2ccc(C(F)F)o2)cc1 C12H7F2NO
H 2.76 0.05 -0.78
C 0.86 0.06 0.29
H -1.77 -0.00 0.86
C -1.02 -0.28 -2.92
F 1.00 -0.71 4.31
H -3.63 -0.21 -0.75
H 2.60 0.47 4.21
F 0.86 1.45 4.13
H 1.03 -0.16 -2.38
C -2.61 -0.20 -1.10
N -4.29 -0.51 -4.16
C -3.42 -0.42 -3.40
C 2.21 0.10 0.15
C 1.69 0.26 2.30
C -2.34 -0.30 -2.47
H -0.83 -0.36 -3.98
C -0.24 -0.07 -0.65
C 2.76 0.24 1.46
C 0.02 -0.17 -2.02
O 0.53 0.15 1.61
C 1.61 0.38 3.77
H 3.79 0.30 1.74
C -1.57 -0.08 -0.20

**N#Cc1ccc(-c2ccc([C@H]3CO3)o2)cc1, C13H9NO2**

Harmonic vibrations (cm^-1): 28, 53, 65, 77, 124, 136, 183, 204, 284, 291, 404, 406, 422, 458, 471, 551, 553, 559, 651, 656, 680, 711, 739, 787, 801, 838, 848, 857, 867, 894, 939, 977, 980, 992, 1014, 1037, 1043, 1086, 1102, 1132, 1163, 1170, 1199, 1223, 1230, 1265, 1294, 1313, 1321, 1339, 1387, 1421, 1448, 1522, 1535, 1595, 1615, 1651, 1663, 2278, 3116, 3159, 3196, 3205, 3213, 3215, 3220, 3259, 3272
Zero-point energy: 492.8 kJ/mol
Entropy at 298.15 K (vibrations below 60 cm^-1 counted as 60): 481.9 J/(mol K)
Rotational constants (GHz): 1.527, 0.236, 0.208

25
N#Cc1ccc(-c2ccc([C@H]3CO3)o2)cc1 C13H9NO2
H 0.03 -0.20 -2.97
O -0.94 0.32 0.92
C 3.13 -0.83 -1.78
C -1.99 0.17 3.62
H -2.06 0.59 -2.14
H -3.90 1.13 -0.20
C -2.68 0.82 2.51
C -2.87 0.84 -0.06
H -3.74 1.02 2.60
C -1.91 0.56 -1.08
H -2.55 -0.10 4.51
H 1.45 -0.12 1.08
C -0.75 0.25 -0.43
H 3.71 -0.76 0.29
C 0.83 -0.32 -2.25
C 2.90 -0.63 -0.42
O -1.85 1.58 3.40
C -2.23 0.68 1.12
N 5.49 -1.51 -2.60
H -1.10 -0.41 3.41
C 2.09 -0.67 -2.69
C 1.63 -0.28 0.02
C 0.58 -0.12 -0.89
C 4.44 -1.21 -2.23
H 2.28 -0.82 -3.75

**N#Cc1ccc(-c2ccc(CF)o2)cc1, C12H8FNO**

Harmonic vibrations (cm^-1): 27, 47, 66, 100, 118, 160, 179, 263, 291, 310, 403, 413, 458, 465, 552, 554, 558, 640, 654, 676, 738, 760, 788, 807, 847, 860, 873, 937, 977, 979, 992, 999, 1037, 1040, 1047, 1092, 1133, 1200, 1225, 1240, 1258, 1289, 1312, 1321, 1339, 1402, 1409, 1448, 1502, 1532, 1592, 1612, 1648, 1663, 2279, 3077, 3137, 3196, 3205, 3213, 3221, 3259, 3272
Zero-point energy: 446.7 kJ/mol
Entropy at 298.15 K (vibrations below 60 cm^-1 counted as 60): 468.8 J/(mol K)
Rotational constants (GHz): 1.951, 0.250, 0.225

23
N#Cc1ccc(-c2ccc(CF)o2)cc1 C12H8FNO
H 1.36 2.18 -0.39
C -2.41 1.44 1.37
H -0.71 2.70 0.62
C 4.21 -0.90 -2.22
H -3.12 2.13 1.78
H -4.28 -0.31 2.46
H -3.21 -1.71 2.25
C 2.99 -0.54 -1.56
C 1.55 1.14 -0.62
C -0.62 0.53 0.39
C 0.89 -1.18 -0.58
H 0.17 -1.94 -0.31
F -4.38 -1.26 0.69
N 5.20 -1.19 -2.76
C 2.73 0.80 -1.26
C 2.07 -1.53 -1.22
H 2.28 -2.56 -1.45
C -3.62 -0.83 1.77
H 3.45 1.56 -1.53
C -1.15 1.73 0.76
O -1.46 -0.48 0.74
C 0.62 0.16 -0.27
C -2.55 0.09 1.33

**N#Cc1ccc(-c2ccc(F)o2)cc1, C11H6FNO**

Harmonic vibrations (cm^-1): 35, 57, 94, 144, 171, 258, 280, 320, 368, 404, 462, 518, 552, 554, 557, 628, 652, 672, 688, 736, 785, 786, 843, 847, 862, 933, 976, 991, 1016, 1033, 1036, 1074, 1133, 1200, 1226, 1240, 1302, 1311, 1326, 1340, 1406, 1449, 1538, 1597, 1623, 1657, 1681, 2279, 3196, 3204, 3213, 3219, 3266, 3292
Zero-point energy: 371.0 kJ/mol
Entropy at 298.15 K (vibrations below 60 cm^-1 counted as 60): 435.5 J/(mol K)
Rotational constants (GHz): 2.764, 0.300, 0.271

20
N#Cc1ccc(-c2ccc(F)o2)cc1 C11H6FNO
H -1.44 -0.55 -1.52
C -3.35 1.58 2.07
H 2.94 -0.22 0.48
C -0.95 1.13 1.93
N -4.26 2.02 2.63
H 4.14 -1.49 -1.64
C -2.22 1.05 1.37
H -0.82 1.60 2.89
C 2.46 -0.60 -0.41
C 0.14 0.62 1.25
O 0.90 -1.12 -1.92
C -2.39 0.44 0.12
C 1.13 -0.53 -0.70
C -0.02 0.01 0.00
C 2.10 -1.53 -2.36
F 2.08 -2.13 -3.52
C 3.11 -1.26 -1.50
C -1.30 -0.08 -0.55
H -3.38 0.37 -0.31
H 1.13 0.69 1.69

**N#Cc1ccc(Br)o1, C5H2BrNO**

Harmonic vibrations (cm^-1): 123, 124, 221, 272, 356, 463, 552, 590, 619, 657, 807, 878, 946, 973, 1036, 1158, 1236, 1255, 1376, 1514, 1615, 2285, 3272, 3287
Zero-point energy: 153.2 kJ/mol
Entropy at 298.15 K (vibrations below 60 cm^-1 counted as 60): 355.6 J/(mol K)
Rotational constants (GHz): 4.764, 0.669, 0.587

10
N#Cc1ccc(Br)o1 C5H2BrNO
N -2.62 -1.59 -1.56
O -0.03 -1.04 0.63
H 1.64 1.77 0.48
Br 1.98 -0.80 2.46
C 0.94 -0.20 1.05
C 0.96 0.95 0.34
H -0.39 1.53 -1.36
C -1.73 -1.06 -1.03
C -0.09 0.82 -0.61
C -0.66 -0.39 -0.40

**N#Cc1ccc(C(=O)O)o1, C6H3NO3**

Harmonic vibrations (cm^-1): 67, 115, 125, 212, 215, 392, 461, 467, 561, 562, 610, 636, 670, 707, 776, 834, 907, 973, 982, 1037, 1145, 1218, 1255, 1271, 1393, 1408, 1557, 1629, 1805, 2289, 3273, 3285, 3773
Zero-point energy: 219.0 kJ/mol
Entropy at 298.15 K (vibrations below 60 cm^-1 counted as 60): 379.4 J/(mol K)
Rotational constants (GHz): 3.620, 0.816, 0.666

13
N#Cc1ccc(C(=O)O)o1 C6H3NO3
H -1.12 2.52 -0.67
C -0.27 -0.48 0.32
C 0.60 1.18 -0.77
O 0.86 -0.07 -0.32
O 0.84 -2.48 0.78
H -2.21 0.41 0.71
H 0.71 -3.34 1.21
C -1.23 0.49 0.28
C 1.63 1.84 -1.48
N 2.45 2.41 -2.07
C -0.67 1.57 -0.43
C -0.31 -1.81 0.93
O -1.28 -2.24 1.50